Calculated proton affinities (gas phase, 298.15 K, ±0.02 eV)

CN(C)c1cc(F)oc1S(C)(=O)=O:

ion formed: atom, proton affinity (eV)
C[NH+](C)c1cc(F)oc1S(C)(=O)=O: N, 9.679

CC=NN:

CC=[NH+]N: N, 9.260
CC=N[NH3+]: N, 9.016

CS(=O)(=O)c1cc2ccc(C(N)=O)cc2o1:

CS(=O)(=O)c1cc2ccc(C(N)=[OH+])cc2o1: O, 9.117
CS(=O)(=[OH+])c1cc2ccc(C(N)=O)cc2o1: O, 8.431